# Bond dissociation enthalpies (calculated, gas phase, 298.15 K, some bonds left out, ±0.6 kcal/mol)

## FC(F)(F)C1CCCC2NCSC2N1

bond: radicals formed, bond dissociation enthalpy (kcal/mol)
- C-F: fluorine atom ([F]) + F[C](F)C1CCCC2NCSC2N1, 127.6
- C-C: F[C](F)F + [CH]1CCCC2NCSC2N1, 93.9
- C-H: FC(F)(F)[C]1CCCC2NCSC2N1 + hydrogen atom ([H]), 91.3
- C-H: FC(F)(F)C1[CH]CCC2NCSC2N1 + hydrogen atom ([H]), 99.2
- C-H: FC(F)(F)C1C[CH]CC2NCSC2N1 + hydrogen atom ([H]), 98.0
- C-H: FC(F)(F)C1CC[CH]C2NCSC2N1 + hydrogen atom ([H]), 97.9
- C-H: FC(F)(F)C1CCC[C]2NCSC2N1 + hydrogen atom ([H]), 95.0
- N-H: FC(F)(F)C1CCCC2[N]CSC2N1 + hydrogen atom ([H]), 95.7
- C-H: FC(F)(F)C1CCCC2N[CH]SC2N1 + hydrogen atom ([H]), 92.4
- C-H: FC(F)(F)C1CCCC2NCS[C]2N1 + hydrogen atom ([H]), 90.4
- N-H: FC(F)(F)C1CCCC2NCSC2[N]1 + hydrogen atom ([H]), 96.6

## N#Cc1ccc(CN=C=O)cc1

- C-C: [C]#N + O=C=NCc1cc[c]cc1, 133.2
- C-C: N#Cc1cc[c]cc1 + [CH2]N=C=O, 95.6
- C-N: [CH2]c1ccc(C#N)cc1 + [N]=C=O, 76.8
- C-H: N#Cc1[c]cc(CN=C=O)cc1 + hydrogen atom ([H]), 114.7
- C-H: N#Cc1c[c]c(CN=C=O)cc1 + hydrogen atom ([H]), 113.3
- C-H: N#Cc1ccc([CH]N=C=O)cc1 + hydrogen atom ([H]), 80.9

## COC(=O)C1CCCC(Cc2ccccc2)N1

- C-O: methoxy radical (C[O]) + O=[C]C1CCCC(Cc2ccccc2)N1, 98.9
- C-C: CO[C]=O + [CH]1CCCC(Cc2ccccc2)N1, 86.0
- C-C: COC(=O)C1CCC[CH]N1 + benzyl radical ([CH2]c1ccccc1), 72.7
- C-C: [CH2]C1CCCC(C(=O)OC)N1 + phenyl radical ([c]1ccccc1), 104.6
- C-H: [CH2]OC(=O)C1CCCC(Cc2ccccc2)N1 + hydrogen atom ([H]), 99.4
- C-H: COC(=O)C1[CH]CCC(Cc2ccccc2)N1 + hydrogen atom ([H]), 101.2
- C-H: COC(=O)C1C[CH]CC(Cc2ccccc2)N1 + hydrogen atom ([H]), 99.0
- C-H: COC(=O)C1CC[CH]C(Cc2ccccc2)N1 + hydrogen atom ([H]), 100.8
- C-H: COC(=O)C1CCC[C](Cc2ccccc2)N1 + hydrogen atom ([H]), 91.5
- C-H: COC(=O)C1CCCC([CH]c2ccccc2)N1 + hydrogen atom ([H]), 89.9
- C-H: COC(=O)C1CCCC(Cc2[c]cccc2)N1 + hydrogen atom ([H]), 112.4
- C-H: COC(=O)C1CCCC(Cc2c[c]ccc2)N1 + hydrogen atom ([H]), 112.4
- C-H: COC(=O)C1CCCC(Cc2cc[c]cc2)N1 + hydrogen atom ([H]), 112.9
- N-H: COC(=O)C1CCCC(Cc2ccccc2)[N]1 + hydrogen atom ([H]), 97.8

## CS(=O)(=O)c1ccc(CN)[nH]1

- C-S: methyl radical ([CH3]) + NCc1ccc([S](=O)=O)[nH]1, 71.8
- C-S: C[S](=O)=O + NCc1cc[c][nH]1, 91.2
- C-C: CS(=O)(=O)c1cc[c][nH]1 + [CH2]N, 105.2
- C-N: [CH2]c1ccc(S(C)(=O)=O)[nH]1 + amino radical ([NH2]), 73.0
- C-H: [CH2]S(=O)(=O)c1ccc(CN)[nH]1 + hydrogen atom ([H]), 103.3
- C-H: CS(=O)(=O)c1[c]cc(CN)[nH]1 + hydrogen atom ([H]), 120.4
- C-H: CS(=O)(=O)c1c[c]c(CN)[nH]1 + hydrogen atom ([H]), 119.6
- C-H: CS(=O)(=O)c1ccc([CH]N)[nH]1 + hydrogen atom ([H]), 82.5
- N-H: CS(=O)(=O)c1ccc(C[NH])[nH]1 + hydrogen atom ([H]), 100.7
- N-H: CS(=O)(=O)C1=CC=C(CN)[N]1 + hydrogen atom ([H]), 96.6

## N#CC1CC(C(=O)O)CCC1=O

- C-C: [C]#N + O=C1[CH]CC(C(=O)O)CC1, 108.9
- C-C: N#CC1C[CH]CCC1=O + O=[C]O, 91.3
- C-O: N#CC1CC([C]=O)CCC1=O + hydroxyl radical ([OH]), 109.8
- C-H: N#C[C]1CC(C(=O)O)CCC1=O + hydrogen atom ([H]), 87.1
- C-H: N#CC1[CH]C(C(=O)O)CCC1=O + hydrogen atom ([H]), 100.7
- C-H: N#CC1C[C](C(=O)O)CCC1=O + hydrogen atom ([H]), 92.4
- O-H: N#CC1CC(C([O])=O)CCC1=O + hydrogen atom ([H]), 110.5
- C-H: N#CC1CC(C(=O)O)[CH]CC1=O + hydrogen atom ([H]), 99.7
- C-H: N#CC1CC(C(=O)O)C[CH]C1=O + hydrogen atom ([H]), 92.1

## Cc1ncno1

- C-C: methyl radical ([CH3]) + [c]1ncno1, 115.0
- C-H: [CH2]c1ncno1 + hydrogen atom ([H]), 93.6
- C-H: Cc1n[c]no1 + hydrogen atom ([H]), 118.7

## c1ccc(Cc2cc3ccccc3[nH]2)cc1

- C-C: phenyl radical ([c]1ccccc1) + [CH2]c1cc2ccccc2[nH]1, 88.3
- C-C: benzyl radical ([CH2]c1ccccc1) + [c]1cc2ccccc2[nH]1, 99.3
- C-H: [c]1ccc(Cc2cc3ccccc3[nH]2)cc1 + hydrogen atom ([H]), 112.9
- C-H: [c]1cccc(Cc2cc3ccccc3[nH]2)c1 + hydrogen atom ([H]), 112.6
- C-H: [c]1ccccc1Cc1cc2ccccc2[nH]1 + hydrogen atom ([H]), 112.6
- C-H: [CH](c1ccccc1)c1cc2ccccc2[nH]1 + hydrogen atom ([H]), 80.0
- C-H: [c]1c(Cc2ccccc2)[nH]c2ccccc12 + hydrogen atom ([H]), 119.7
- C-H: [c]1cccc2[nH]c(Cc3ccccc3)cc12 + hydrogen atom ([H]), 112.9
- C-H: [c]1ccc2[nH]c(Cc3ccccc3)cc2c1 + hydrogen atom ([H]), 113.0
- C-H: [c]1ccc2cc(Cc3ccccc3)[nH]c2c1 + hydrogen atom ([H]), 112.9
- C-H: [c]1cccc2cc(Cc3ccccc3)[nH]c12 + hydrogen atom ([H]), 113.5
- N-H: C1=C(Cc2ccccc2)[N]c2ccccc21 + hydrogen atom ([H]), 91.3

## CNc1ccc(NC(=O)NC2CNCC3CCCCC3C2)cc1

- C-N: methyl radical ([CH3]) + [NH]c1ccc(NC(=O)NC2CNCC3CCCCC3C2)cc1, 70.4
- C-N: C[NH] + O=C(Nc1cc[c]cc1)NC1CNCC2CCCCC2C1, 101.0
- C-N: CNc1cc[c]cc1 + [NH]C(=O)NC1CNCC2CCCCC2C1, 105.5
- C-N: CNc1ccc([NH])cc1 + O=[C]NC1CNCC2CCCCC2C1, 76.4
- C-N: CNc1ccc(N[C]=O)cc1 + [NH]C1CNCC2CCCCC2C1, 95.7
- C-N: CNc1ccc(NC([NH])=O)cc1 + [CH]1CNCC2CCCCC2C1, 86.6
- C-H: [CH2]Nc1ccc(NC(=O)NC2CNCC3CCCCC3C2)cc1 + hydrogen atom ([H]), 93.2
- N-H: C[N]c1ccc(NC(=O)NC2CNCC3CCCCC3C2)cc1 + hydrogen atom ([H]), 86.9
- C-H: CNc1[c]cc(NC(=O)NC2CNCC3CCCCC3C2)cc1 + hydrogen atom ([H]), 112.5
- C-H: CNc1c[c]c(NC(=O)NC2CNCC3CCCCC3C2)cc1 + hydrogen atom ([H]), 112.8
- N-H: CNc1ccc([N]C(=O)NC2CNCC3CCCCC3C2)cc1 + hydrogen atom ([H]), 89.4
- N-H: CNc1ccc(NC(=O)[N]C2CNCC3CCCCC3C2)cc1 + hydrogen atom ([H]), 102.3
- C-H: CNc1ccc(NC(=O)N[C]2CNCC3CCCCC3C2)cc1 + hydrogen atom ([H]), 92.1
- C-H: CNc1ccc(NC(=O)NC2[CH]NCC3CCCCC3C2)cc1 + hydrogen atom ([H]), 91.0
- N-H: CNc1ccc(NC(=O)NC2C[N]CC3CCCCC3C2)cc1 + hydrogen atom ([H]), 94.7
- C-H: CNc1ccc(NC(=O)NC2CN[CH]C3CCCCC3C2)cc1 + hydrogen atom ([H]), 94.8
- C-H: CNc1ccc(NC(=O)NC2CNC[C]3CCCCC3C2)cc1 + hydrogen atom ([H]), 97.2
- C-H: CNc1ccc(NC(=O)NC2CNCC3[CH]CCCC3C2)cc1 + hydrogen atom ([H]), 98.7
- C-H: CNc1ccc(NC(=O)NC2CNCC3C[CH]CCC3C2)cc1 + hydrogen atom ([H]), 99.1
- C-H: CNc1ccc(NC(=O)NC2CNCC3CC[CH]CC3C2)cc1 + hydrogen atom ([H]), 99.0
- C-H: CNc1ccc(NC(=O)NC2CNCC3CCC[CH]C3C2)cc1 + hydrogen atom ([H]), 99.1
- C-H: CNc1ccc(NC(=O)NC2CNCC3CCCC[C]3C2)cc1 + hydrogen atom ([H]), 95.1
- C-H: CNc1ccc(NC(=O)NC2[CH]C3CCCCC3CNC2)cc1 + hydrogen atom ([H]), 97.9